Calculated forces (±0.2 kcal/mol/Å), one bond to hydrogen stretched or pressed. Atoms in the order of the SMILES, hydrogens last

molecule,bond,relaxed length (Å),length (Å),"force on H, away from its neighbour (kcal/mol/Å)",energy above the relaxed shape (kcal/mol)
C=C/C=C(/Cc1ccccc1)C(=O)CN,C2–H18,1.080,0.950,156.9,9.0
C#CCC(=C)/C=C/c1ccc(F)cc1,C1–H15,1.062,0.977,100.6,4.0
CC(C)(C)[C@H](O)[C@H](O)Cc1ccco1,C11–H30,1.075,0.989,92.2,3.6
OCC[C@H]1C[C@@H]1c1ccc(C(F)(F)F)cc1,C6–H25,1.083,1.299,-93.6,12.5
C#CC[C@H]1C(=O)N[C@@H]1COC,C9–H18,1.099,1.010,82.1,3.3
C#CC(=C)CO/C=C\O,C7–H15,1.079,1.402,-111.6,24.3